Heats of reaction (calculated, gas phase, 298.15 K, ±0.6 kcal/mol)

reaction                                                                                               heat of reaction (kcal/mol)  ΔG (kcal/mol)
NCOC(=O)C(N)Br + C (methane) = CC(N)Br + NCOC=O                                                        5.4                          3.2
NCOC(=O)C(N)Br + O (water) = NC(Br)C(=O)O + NCO                                                        5.1                          3.8
NCOC(=O)C(N)Br + Cl (hydrogen chloride) = NCOC(=O)C(N)Cl + Br (hydrogen bromide)                       2.7                          2.7
NCOC(=O)C(N)Br + ClCl (chlorine) = NC(Cl)OC(=O)C(N)Br + Cl (hydrogen chloride)                         -29.1                        -28.1
NCOC(=O)C(N)Br + N (ammonia) = NCOC(=O)C(N)N + Br (hydrogen bromide)                                   3.3                          4.2
NCOC(=O)C(N)Br + ClCl (chlorine) = NCOC(=O)C(N)(Cl)Br + Cl (hydrogen chloride)                         -23.6                        -22.8
NCOC(=O)C(N)Br + C (methane) = CC(=O)OCN + NCBr                                                        2.2                          -0.8
NCOC(=O)C(N)C(N)=O + ClCl (chlorine) = NCOC(=O)C(N)(Cl)C(N)=O + Cl (hydrogen chloride)                 -30.3                        -29.1
NCOC(=O)C(N)C(N)=O + C (methane) = CC(N)=O (acetamide) + NCOC(=O)CN                                    4.9                          0.6
NCOC(=O)C(N)C(N)=O + O (water) = NC(=O)C(N)C(=O)O + NCO                                                0.3                          -0.1
NCOC(=O)C(N)C(N)=O + C (methane) = CC(=O)OCN + NCC(N)=O                                                3.2                          0.0
NCOC(=O)C(N)C(N)=O + ClCl (chlorine) = NC(=O)C(N)C(=O)OC(N)Cl + Cl (hydrogen chloride)                 -28.4                        -27.7
NCOC(=O)C(N)C(N)=O + O (water) = N (ammonia) + NCOC(=O)C(N)C(=O)O                                      3.2                          3.5
NCOC(=O)C(N)Cc1ccccc1 + ClCl (chlorine) = NCOC(=O)C(N)Cc1ccccc1Cl + Cl (hydrogen chloride)             -29.1                        -27.9
NCOC(=O)C(N)Cc1ccccc1 + C (methane) = CC(N)Cc1ccccc1 + NCOC=O                                          8.3                          5.6
NCOC(=O)C(N)Cc1ccccc1 + ClCl (chlorine) = NCOC(=O)C(N)(Cl)Cc1ccccc1 + Cl (hydrogen chloride)           -34.5                        -33.3
NCOC(=O)C(N)Cc1ccccc1 + ClCl (chlorine) = NCOC(=O)C(N)Cc1ccc(Cl)cc1 + Cl (hydrogen chloride)           -29.5                        -29.0
NCOC(=O)C(N)Cc1ccccc1 + ClCl (chlorine) = NCOC(=O)C(N)C(Cl)c1ccccc1 + Cl (hydrogen chloride)           -28.5                        -27.9
NCOC(=O)C(N)Cc1ccccc1 + O[N+](=O)[O-] (nitric acid) = NCOC(=O)C(N)Cc1cccc([N+](=O)[O-])c1 + O (water)  -29.4                        -27.4
NCOC(=O)C(N)Cc1ccccc1 + C (methane) = CC(=O)OCN + NCCc1ccccc1                                          5.0                          1.3
NCOC(=O)C(N)Cc1ccccc1 + O (water) = NC(Cc1ccccc1)C(=O)O + NCO                                          3.4                          2.3
NCOC(=O)C(N)F + C (methane) = CC(N)F + NCOC=O                                                          2.8                          0.9
NCOC(=O)C(N)F + ClCl (chlorine) = NC(Cl)OC(=O)C(N)F + Cl (hydrogen chloride)                           -29.0                        -28.3
NCOC(=O)C(N)F + C (methane) = CC(=O)OCN + NCF                                                          0.9                          -1.8
NCOC(=O)C(N)F + O (water) = NC(F)C(=O)O + NCO                                                          4.8                          3.5
NCOC(=O)C(N)F + ClCl (chlorine) = NCOC(=O)C(N)(F)Cl + Cl (hydrogen chloride)                           -28.8                        -28.0